# Calculated reaction energies (isolated molecules, 298.15 K, ±3 kJ/mol)

reaction	type	ΔH (kJ/mol)
CC(=O)COC(=O)C(N)Cc1ccccc1 + CO (methanol) -> COC(C)(O)COC(=O)C(N)Cc1ccccc1	addition of methanol to the carbonyl group	-43.8
CC(=O)COC(=O)C(N)Cc1ccccc1 + C (methane) -> CC(=O)COC(=O)CN + CCc1ccccc1 (ethylbenzene)	exchange of groups with methane	29.0
ON=Cc1cc(O)cc(NO)n1 + O[N+](=O)[O-] (nitric acid) -> O=[N+]([O-])c1c(O)cc(C=NO)nc1NO + O (water)	nitration of the aromatic ring with nitric acid	-134.3
ON=Cc1cc(O)cc(NO)n1 + [H][H] (hydrogen) -> ONCc1cc(O)cc(NO)n1	hydrogenation of the C=N bond	-54.1
N#CCC(=O)NCc1ccccc1 + ClCl (chlorine) -> N#CCC(=O)NCc1cccc(Cl)c1 + Cl (hydrogen chloride)	chlorination of the aromatic ring	-122.5
N#CCC(=O)NCc1ccccc1 + O (water) -> N#CCC(=O)O + NCc1ccccc1 (aminomethylbenzene)	hydrolysis of the C(=O)-N bond	43.8
O=CN=CC=Cc1ccc(Cl)cc1 + OO (hydrogen peroxide) -> O=C(O)N=CC=Cc1ccc(Cl)cc1 + O (water)	oxidation of the C(=O)-H group with hydrogen peroxide	-354.4
O=CN=CC=Cc1ccc(Cl)cc1 + [H][H] (hydrogen) -> O=CNCC=Cc1ccc(Cl)cc1	hydrogenation of the C=N bond	-122.7
CSC(CCC(C)C)CC(N)=O + O (water) -> CSC(CCC(C)C)CC(=O)O + N (ammonia)	hydrolysis of the C(=O)-N bond	6.2
CSC(CCC(C)C)CC(N)=O + ClCl (chlorine) -> CSC(Cl)(CCC(C)C)CC(N)=O + Cl (hydrogen chloride)	chlorination of a saturated carbon	-124.5
Nc1ccc([N+](=O)[O-])cc1[N+](=O)[O-] + 3 [H][H] (hydrogen) -> Nc1ccc(N)c([N+](=O)[O-])c1 + 2 O (water)	reduction of the nitro group with hydrogen	-452.1
Nc1ccc([N+](=O)[O-])cc1[N+](=O)[O-] + O[N+](=O)[O-] (nitric acid) -> Nc1cc([N+](=O)[O-])c([N+](=O)[O-])cc1[N+](=O)[O-] + O (water)	nitration of the aromatic ring with nitric acid	-72.2
CS(=O)(=O)C1CCN(C=O)CC1 + ClCl (chlorine) -> O=CN1CCC(S(=O)(=O)CCl)CC1 + Cl (hydrogen chloride)	chlorination of a saturated carbon	-96.7
CS(=O)(=O)C1CCN(C=O)CC1 + ClCl (chlorine) -> CS(=O)(=O)C1(Cl)CCN(C=O)CC1 + Cl (hydrogen chloride)	chlorination of a saturated carbon	-120.3
NC(=O)c1cc(Br)ccn1 + Cl (hydrogen chloride) -> NC(=O)c1cc(Cl)ccn1 + Br (hydrogen bromide)	exchange of bromine for chlorine	3.8
NC(=O)c1cc(Br)ccn1 + ClCl (chlorine) -> NC(=O)c1nccc(Br)c1Cl + Cl (hydrogen chloride)	chlorination of the aromatic ring	-84.6
C=CC1CC(Cl)CCC1=O + [H][H] (hydrogen) -> C=CC1CC(Cl)CCC1O	hydrogenation of the C=O bond	-73.1
C=CC1CC(Cl)CCC1=O + CN (methylamine) -> C=CC1CC(Cl)CCC1=NC + O (water)	imine formation with methylamine	-0.9
[N-]=[N+]=NC(=O)c1ccc(C(N)=O)o1 + C (methane) -> Cc1ccc(C(=O)N=[N+]=[N-])o1 + NC=O (formamide)	exchange of groups with methane	28.0
[N-]=[N+]=NC(=O)c1ccc(C(N)=O)o1 -> NC(=O)c1ccc(N=C=O)o1 + N#N (nitrogen)	rearrangement of the acyl azide to the isocyanate	-231.2
C=C(C)C(CC(C)C)(OC)OC + O (water) -> COC(CC(C)C)(OC)C(C)CO	addition of water to the C=C bond	-16.2
C=C(C)C(CC(C)C)(OC)OC + ClCl (chlorine) -> C=C(C)C(CC(C)C)(OC)OCCl + Cl (hydrogen chloride)	chlorination of a saturated carbon	-136.2
COCC(N)CCN + ClCl (chlorine) -> COC(Cl)C(N)CCN + Cl (hydrogen chloride)	chlorination of a saturated carbon	-143.3
COCC(N)CCN + C (methane) -> CCN (ethylamine) + COCC(C)N	exchange of groups with methane	12.0